Isomers, calculated (isolated molecules, 298.15 K, ±0.2 kcal/mol)

**C5H11NO3S**

isomer: relative enthalpy (kcal/mol)
CS(=O)(=O)C/C=N\CCO: 4.1
CS(=O)(=O)C/C=N/CCO: 0.0

**C6H11NO**

C/C=C\C=N/CCO: 4.7
C/C=C/C=N/CCO: 0.0
C/C=C\C=N\CCO: 1.9
C/C=C/C=N\CCO: 2.6

**C13H26**

CC(C)[C@@H]1CCC[C@H](C(C)(C)C)C1: 0.0
CC(C)[C@@H]1CCC[C@@H](C(C)(C)C)C1: 1.3

**C15H22N2OS**

C#Cc1[nH]nc(C(C)(C)C)c1S[C@@H]1CCC[C@@H](O)C1: 0.0
C#Cc1[nH]nc(C(C)(C)C)c1S[C@@H]1CCC[C@H](O)C1: 0.1